## Electron affinities of radicals, calculated (isolated molecules, 298.15 K, machine-learned potential, ±0.02 eV)

radical        anion           electron affinity (eV)
[C]#CCC1CC1CC  [C-]#CCC1CC1CC  2.958